**Electron affinities of radicals (calculated, gas phase, 298.15 K, ±0.5 kcal/mol)**

{"radical": "[NH]CC1C=CCOO1", "anion": "[NH-]CC1C=CCOO1", "electron_affinity_kcal_per_mol": 26.5}